## Isomers of C16H19N3OS, computed (isolated molecules, 298.15 K, machine-learned potential, ±0.013 eV)

{"isomer": "Sc1nc(C[C@@]23CCCC[C@H]2OCN3)cc2ncccc12", "enthalpy_above_the_lowest_of_these_ev": 0.215}
{"isomer": "Sc1nc(C[C@@]23CCCC[C@@H]2OCN3)cc2ncccc12", "enthalpy_above_the_lowest_of_these_ev": 0.000}